Tautomeric equilibria (computed, isolated molecules, 298.15 K, ±2 kJ/mol)

tautomer A	tautomer B	ΔH (A to B) (kJ/mol)	ΔG (A to B) (kJ/mol)
[O-][N+](O)=C=CC1CCC1	O=[N+]([O-])C=CC1CCC1	-159	-156
C=CC(OCC=S)c1ccccc1	C=CC(OC=CS)c1ccccc1	-24	-25
COC(O)=COC(=O)C=CC(=O)O	COC(=O)COC(=O)C=CC(=O)O	-115	-113